# Isomers (calculated, gas phase, 298.15 K)

## C10H8ClF3O2 (±3 kJ/mol)

isomer: enthalpy above the lowest of these (kJ/mol)
FC(F)(F)OCO/C=C\c1ccc(Cl)cc1: 33
O[C@@H](/C=C/OC(F)(F)F)c1ccc(Cl)cc1: 26
O/C(=C\OC(F)(F)F)Cc1ccc(Cl)cc1: 0

## C15H14O2 (±1.1 kJ/mol)

Cc1ccc([C@@H]2O[C@@H]2Oc2ccccc2)cc1: 3
Cc1ccc([C@@H]2O[C@H]2Oc2ccccc2)cc1: 0

## C6H6ClNO (±0.8 kJ/mol)

C#C[C@@H]1NC(=O)[C@@H]1CCl: 0
C#C[C@@H]1NC(=O)[C@H]1CCl: 0